# Bonds broken and formed (calculated, gas phase, 298.15 K, bond dissociation enthalpies in kcal/mol, from a machine-learned potential, ±0.5 kcal/mol)

Cc1ncccc1N + OO (hydrogen peroxide) → O (water) + Nc1cccnc1CO: ΔH -62.5 kcal/mol
  broken: H-C in Cc1ncccc1N 90.4, O-O in OO (hydrogen peroxide) 50.1
  formed: H-O in O (water) 118.6, C-O in Nc1cccnc1CO 84.4

CC(O)=CCF + ClCl (chlorine) → OC(Cl)=CCF + CCl (chloromethane): ΔH -15.6 kcal/mol
  broken: C-C in CC(O)=CCF 103.6, Cl-Cl in ClCl (chlorine) 57.8
  formed: C-Cl in OC(Cl)=CCF 93.4, C-Cl in CCl (chloromethane) 83.6

CC(CBr)[N+](=O)[O-] + ClCl (chlorine) → Cl (hydrogen chloride) + CC(Cl)(CBr)[N+](=O)[O-]: ΔH -25.9 kcal/mol
  broken: H-C in CC(CBr)[N+](=O)[O-] 92.3, Cl-Cl in ClCl (chlorine) 57.8
  formed: H-Cl in Cl (hydrogen chloride) 103.0, C-Cl in CC(Cl)(CBr)[N+](=O)[O-] 73.0

CC(C)C1NC1S(C)=O + C (methane) → CS(C)=O (dimethyl sulfoxide) + CC(C)C1CN1: ΔH 8.0 kcal/mol
  broken: S-C in CC(C)C1NC1S(C)=O 62.2, C-H in C (methane) 104.7
  formed: S-C in CS(C)=O (dimethyl sulfoxide) 54.2, C-H in CC(C)C1CN1 104.7

C=CS(=O)(=O)CCCO + N (ammonia) → NS(=O)(=O)CCCO + C=C (ethylene): ΔH -1.9 kcal/mol
  broken: S-C in C=CS(=O)(=O)CCCO 79.7, N-H in N (ammonia) 107.2
  formed: S-N in NS(=O)(=O)CCCO 78.3, C-H in C=C (ethylene) 110.5

NC(=O)c1ccncc1 + CCl (chloromethane) → CNC(=O)c1ccncc1 + Cl (hydrogen chloride): ΔH -2.3 kcal/mol
  broken: N-H in NC(=O)c1ccncc1 111.2, C-Cl in CCl (chloromethane) 83.6
  formed: N-C in CNC(=O)c1ccncc1 94.1, H-Cl in Cl (hydrogen chloride) 103.0